## Reaction thermochemistry, calculated (gas phase, 298.15 K, ±0.03 eV)

{"reaction": "CC(C)c1ccc(S)o1 + O[N+](=O)[O-] → CC(C)c1cc([N+](=O)[O-])c(S)o1 + O", "reaction_enthalpy_ev": -1.256, "delta_g_ev": -1.180}
{"reaction": "CC(C)c1ccc([N+](=O)[O-])o1 + ClCl → CC(C)c1oc([N+](=O)[O-])cc1Cl + Cl", "reaction_enthalpy_ev": -1.112, "delta_g_ev": -1.094}
{"reaction": "CC(C)c1ccco1 + O[N+](=O)[O-] → CC(C)c1cc([N+](=O)[O-])co1 + O", "reaction_enthalpy_ev": -1.232, "delta_g_ev": -1.169}
{"reaction": "CCc1ccc(-c2ccc(F)cc2)o1 + ClCl → CCc1ccc(-c2ccc(F)c(Cl)c2)o1 + Cl", "reaction_enthalpy_ev": -1.158, "delta_g_ev": -1.134}